Computed electron affinities of radicals (isolated molecules, 298.15 K, machine-learned potential, ±1.9 kJ/mol)

radical: anion, electron affinity (kJ/mol)
COc1nc([NH])cs1: COc1nc([NH-])cs1, 134
COc1nc([O])cs1: COc1nc([O-])cs1, 193
[CH2]S(=O)(=O)c1cscn1: [CH2-]S(=O)(=O)c1cscn1, 239